# Calculated tautomeric equilibria (gas phase, 298.15 K, machine-learned potential, ±1.9 kJ/mol)

tautomer A: tautomer B, ΔH (A to B) (kJ/mol), ΔG (A to B) (kJ/mol), B at equilibrium (%)
- CC=C(O)OCS: CCC(=O)OCS, -115.7, -112.8, >99
- CC=C(O)OCS(C)(=O)=O: CCC(=O)OCS(C)(=O)=O, -97.2, -98.8, >99
- CC=C(O)OCSC: CCC(=O)OCSC, -108.2, -106.8, >99
- CCC(=O)OC=[N+]([O-])O: CCC(=O)OC[N+](=O)[O-], -69.9, -67.4, >99
- CC=C(O)OC[N+](=O)[O-]: CCC(=O)OC[N+](=O)[O-], -106.6, -108.1, >99
- CC=C(O)OC=[N+]([O-])O: CCC(=O)OC[N+](=O)[O-], -164.6, -165.4, >99
- CCC=C(O)OCC(C)C: CCCC(=O)OCC(C)C, -110.8, -109.2, >99
- CCC=C(O)OCC(F)(F)F: CCCC(=O)OCC(F)(F)F, -109.0, -107.4, >99
- CCCC(=O)OCC(=N)O: CCCC(=O)OCC(N)=O, -49.0, -50.9, >99
- CCCC(=O)OC=C(N)O: CCCC(=O)OCC(N)=O, -103.3, -102.0, >99
- CCC=C(O)OCC(=N)O: CCCC(=O)OCC(N)=O, -157.0, -157.0, >99
- CCC=C(O)OCC(N)=O: CCCC(=O)OCC(N)=O, -106.6, -107.0, >99
- CCC=C(O)OCCO: CCCC(=O)OCCO, -117.0, -111.9, >99